## Reaction enthalpies from bond strengths (computed, gas phase, 298.15 K, bond dissociation enthalpies in kJ/mol, from a machine-learned potential, ±2 kJ/mol)

C=CC(O)CC(=O)CCCO + N -> NCCO + C=CC(O)CC(C)=O
Broken: C-C in C=CC(O)CC(=O)CCCO 358.3, N-H in N 448.6
Formed: C-N in NCCO 368.7, C-H in C=CC(O)CC(C)=O 405.3
ΔH = 806.9 - 774.0 = 32.9 kJ/mol